Calculated proton affinities (isolated molecules, 298.15 K, ±2 kJ/mol)

**CP(C)C1CC1c1ccc(Cl)cc1**

{"ion_formed": "C[PH+](C)C1CC1c1ccc(Cl)cc1", "atom": "P", "proton_affinity_kj_per_mol": 968}

**CN=C[N+](=O)[O-]**

{"ion_formed": "C[NH+]=C[N+](=O)[O-]", "atom": "N", "proton_affinity_kj_per_mol": 820}